**Conformers, calculated (isolated molecules, atoms numbered as in the SMILES, hydrogens last, machine-learned potential, ±0.4 kJ/mol)**

**COCc1cc(-c2ccccc2)on1**

| conformer | shape | ΔE (kJ/mol) |
| --- | --- | --- |
| 1 | C1-O2-C3-C4 69°; O2-C3-C4-C5 53°; C5-C6-C7-C8 -2° | 0.00 |
| 2 | C1-O2-C3-C4 -179°; O2-C3-C4-C5 46°; C5-C6-C7-C8 -169° | 3.19 |
| 3 | C1-O2-C3-C4 -69°; O2-C3-C4-C5 83°; C5-C6-C7-C8 7° | 9.18 |

**C[Si](C)(C)/C=C/OCS(C)(=O)=O**

| conformer | shape | ΔE (kJ/mol) |
| --- | --- | --- |
| 1 | C1-Si2-C5-C6 -1°; C5-C6-O7-C8 176°; C6-O7-C8-S9 -80°; O7-C8-S9-C10 -56° | 0.00 |
| 2 | C1-Si2-C5-C6 122°; C5-C6-O7-C8 -174°; C6-O7-C8-S9 78°; O7-C8-S9-C10 54° | 0.04 |
| 3 | C1-Si2-C5-C6 123°; C5-C6-O7-C8 12°; C6-O7-C8-S9 -93°; O7-C8-S9-C10 -55° | 1.57 |
| 4 | C1-Si2-C5-C6 -2°; C5-C6-O7-C8 1°; C6-O7-C8-S9 175°; O7-C8-S9-C10 56° | 2.18 |

**C[Si](C)(C)/C=C\OCS(C)(=O)=O**

| conformer | shape | ΔE (kJ/mol) |
| --- | --- | --- |
| 1 | C1-Si2-C5-C6 -174°; C5-C6-O7-C8 177°; C6-O7-C8-S9 -79°; O7-C8-S9-C10 -54° | 0.00 |
| 2 | C1-Si2-C5-C6 61°; C5-C6-O7-C8 -157°; C6-O7-C8-S9 97°; O7-C8-S9-C10 -60° | 3.96 |
| 3 | C1-Si2-C5-C6 -5°; C5-C6-O7-C8 -152°; C6-O7-C8-S9 94°; O7-C8-S9-C10 -66° | 8.26 |
| 4 | C1-Si2-C5-C6 -62°; C5-C6-O7-C8 -160°; C6-O7-C8-S9 180°; O7-C8-S9-C10 58° | 9.67 |

**Cc1ccc(/C=C/OCN)cc1**

| conformer | shape | ΔE (kJ/mol) |
| --- | --- | --- |
| 1 | C4-C5-C6-C7 -22°; C6-C7-O8-C9 -2°; C7-O8-C9-N10 -178°; O8-C9-N10-H22 -60° | 0.00 |
| 2 | C4-C5-C6-C7 157°; C6-C7-O8-C9 2°; C7-O8-C9-N10 75°; O8-C9-N10-H22 -60° | 1.46 |
| 3 | C4-C5-C6-C7 -155°; C6-C7-O8-C9 -151°; C7-O8-C9-N10 75°; O8-C9-N10-H22 58° | 4.05 |
| 4 | C4-C5-C6-C7 -21°; C6-C7-O8-C9 160°; C7-O8-C9-N10 173°; O8-C9-N10-H22 62° | 6.56 |
| 5 | C4-C5-C6-C7 158°; C6-C7-O8-C9 163°; C7-O8-C9-N10 64°; O8-C9-N10-H22 82° | 14.04 |

**CN(c1ccns1)[C@@]1(N)NCCC[C@@H](S)O1**

| conformer | shape | ΔE (kJ/mol) |
| --- | --- | --- |
| 1 | C1-N2-C3-C4 -177°; C1-N2-C8-N9 134°; N2-C8-N9-H22 -179°; C13-C14-S15-H32 52° | 0.00 |
| 2 | C1-N2-C3-C4 -3°; C1-N2-C8-N9 146°; N2-C8-N9-H22 -19°; C13-C14-S15-H32 -176° | 2.66 |
| 3 | C1-N2-C3-C4 2°; C1-N2-C8-N9 66°; N2-C8-N9-H22 28°; C13-C14-S15-H32 -179° | 7.87 |
| 4 | C1-N2-C3-C4 29°; C1-N2-C8-N9 66°; N2-C8-N9-H22 22°; C13-C14-S15-H32 -176° | 14.62 |

**CN(c1ccns1)[C@@]1(N)NCCC[C@H](S)O1**

| conformer | shape | ΔE (kJ/mol) |
| --- | --- | --- |
| 1 | C1-N2-C3-C4 17°; C1-N2-C8-N9 71°; N2-C8-N9-H22 50°; C13-C14-S15-H32 168° | 0.00 |
| 2 | C1-N2-C3-C4 11°; C1-N2-C8-N9 75°; N2-C8-N9-H22 62°; C13-C14-S15-H32 -39° | 1.31 |
| 3 | C1-N2-C3-C4 14°; C1-N2-C8-N9 74°; N2-C8-N9-H22 50°; C13-C14-S15-H32 65° | 2.48 |
| 4 | C1-N2-C3-C4 -165°; C1-N2-C8-N9 79°; N2-C8-N9-H22 50°; C13-C14-S15-H32 68° | 10.96 |
| 5 | C1-N2-C3-C4 -119°; C1-N2-C8-N9 60°; N2-C8-N9-H22 -88°; C13-C14-S15-H32 -53° | 15.58 |